Calculated isomers (isolated molecules, 298.15 K)

C6H8N2O (±0.19 kcal/mol)

| isomer | relative enthalpy (kcal/mol) |
| --- | --- |
| C#C/C(CC(N)=O)=N\C | 0.0 |
| C#C/C(CC(N)=O)=N/C | 4.4 |

C15H23NO4S (±0.9 kcal/mol)

| isomer | relative enthalpy (kcal/mol) |
| --- | --- |
| COC(=O)C1(OC(=O)N2[C@@H]3CCCCS[C@@H]32)CCCCC1 | 0.0 |
| CC[C@@H]1C[C@]2(OC)OCSC[C@@]2(C(=O)OC)CC[C@@H]1C#N | 7.9 |
| C[C@@H](O)c1ccccc1N(C)[C@@H]1COCC[C@H]1S(C)(=O)=O | 18.1 |
| CCOc1cc(CNCO[C@@H]2CCOCS2)cc(OC)c1 | 34.0 |
| C#C[C@@]1(OC)CS[C@@H](OC2CCC2)N[C@@H](C(=O)OCC)C1 | 72.2 |

C8H14NP (±0.2 kcal/mol)

| isomer | relative enthalpy (kcal/mol) |
| --- | --- |
| C=C(C)/N=C/C=C/P(C)C | 0.0 |
| C=C(C)/N=C/C=C\P(C)C | 1.0 |
| C=C(C)/N=C\C=C\P(C)C | 2.4 |
| C=C(C)/N=C\C=C/P(C)C | 4.3 |